Conformers of CO[C@@H]1O[C@H]1CC(=O)O (calculated, isolated molecules, atoms numbered as in the SMILES, hydrogens last, ±0.4 kJ/mol)

conformer: shape, energy above the lowest (kJ/mol)
- 1: C1-O2-C3-O4 -78°; O4-C5-C6-C7 -83°; C5-C6-C7-O8 -20°; C6-C7-O9-H17 178°, 0.00
- 2: C1-O2-C3-O4 -80°; O4-C5-C6-C7 42°; C5-C6-C7-O8 61°; C6-C7-O9-H17 -180°, 0.47
- 3: C1-O2-C3-O4 -78°; O4-C5-C6-C7 170°; C5-C6-C7-O8 2°; C6-C7-O9-H17 -180°, 0.49
- 4: C1-O2-C3-O4 -78°; O4-C5-C6-C7 -73°; C5-C6-C7-O8 137°; C6-C7-O9-H17 -179°, 1.57
- 5: C1-O2-C3-O4 -79°; O4-C5-C6-C7 163°; C5-C6-C7-O8 95°; C6-C7-O9-H17 177°, 2.55